## Electron affinities of radicals, computed (gas phase, 298.15 K, machine-learned potential, ±0.5 kcal/mol)

radical	anion	electron affinity (kcal/mol)
[NH]N(C(N)=O)C1CCC1	[NH-]N(C(N)=O)C1CCC1	21.3
NC(=O)[CH]Oc1ccccc1N	NC(=O)[CH-]Oc1ccccc1N	39.9
NC(=O)C[N]Nc1nonc1F	NC(=O)C[N-]Nc1nonc1F	41.0
NC(=O)[CH]NNc1nonc1F	NC(=O)[CH-]NNc1nonc1F	45.0
[NH]c1ccccc1OCC(N)=O	[NH-]c1ccccc1OCC(N)=O	47.4
NC(=O)[CH]n1ccnc1	NC(=O)[CH-]n1ccnc1	48.4
NC(=O)[CH]c1nn[nH]n1	NC(=O)[CH-]c1nn[nH]n1	50.3
NC(=O)[CH]Sc1ccccc1Cc1ccon1	NC(=O)[CH-]Sc1ccccc1Cc1ccon1	54.3
NC(=O)[CH]n1ncnn1	NC(=O)[CH-]n1ncnn1	55.6
NC(=O)N([O])C1(OC(F)(F)F)CCCC(F)S1	NC(=O)N([O-])C1(OC(F)(F)F)CCCC(F)S1	55.8
NC(=O)CN[N]c1nonc1F	NC(=O)CN[N-]c1nonc1F	55.8
[NH]C(=O)N(N)C1CCC1	[NH-]C(=O)N(N)C1CCC1	59.8
NC(=O)[CH]Sc1ccnc2ccncc12	NC(=O)[CH-]Sc1ccnc2ccncc12	61.5
NC(=O)N([O])c1ccnc(C(=C(Cl)c2nnc(O)s2)C(F)F)c1	NC(=O)N([O-])c1ccnc(C(=C(Cl)c2nnc(O)s2)C(F)F)c1	62.6
[NH]C(=O)Cc1nn[nH]n1	[NH-]C(=O)Cc1nn[nH]n1	71.3
[NH]C(=O)CSc1ccccc1Cc1ccon1	[NH-]C(=O)CSc1ccccc1Cc1ccon1	78.4
NC(=O)[CH]S(=O)(=O)c1cnoc1	NC(=O)[CH-]S(=O)(=O)c1cnoc1	79.2
[NH]C(=O)COc1ccccc1N	[NH-]C(=O)COc1ccccc1N	79.6
[NH]C(=O)Cn1ccnc1	[NH-]C(=O)Cn1ccnc1	80.2
[NH]C(=O)N(O)C1(OC(F)(F)F)CCCC(F)S1	[NH-]C(=O)N(O)C1(OC(F)(F)F)CCCC(F)S1	80.2
[NH]C(=O)Cn1ncnn1	[NH-]C(=O)Cn1ncnn1	81.4
[NH]C(=O)CSc1ccnc2ccncc12	[NH-]C(=O)CSc1ccnc2ccncc12	82.2
[NH]C(=O)CNNc1nonc1F	[NH-]C(=O)CNNc1nonc1F	83.8
[NH]C(=O)CS(=O)(=O)c1cnoc1	[NH-]C(=O)CS(=O)(=O)c1cnoc1	89.2
NC(=O)N(O)c1ccnc(C(=C(Cl)c2nnc([O])s2)C(F)F)c1	NC(=O)N(O)c1ccnc(C(=C(Cl)c2nnc([O-])s2)C(F)F)c1	94.5
NC(=O)CC1=N[N]N=N1	NC(=O)Cc1nn[n-]n1	102.4